**Geometry (calculated, isolated molecules, Å, at the energy minimum)**

25
C11H11ClO2
H 2.44 -2.70 0.27
H 2.43 1.40 -0.84
H -4.96 0.87 -0.22
C -3.89 0.74 -0.29
H 0.71 1.06 1.21
H 2.47 -0.99 -1.46
Cl 3.72 -1.63 1.92
H -3.63 0.44 1.82
C 2.47 0.65 -0.06
H 3.10 1.02 0.75
H -3.81 0.98 -2.42
C -3.24 0.79 -1.52
C -3.14 0.50 0.86
C 2.56 -1.67 0.56
O 0.22 0.25 -0.64
C 2.99 -0.71 -0.54
C 1.09 0.34 0.49
H -1.35 0.67 -2.55
H -1.21 0.08 1.69
O 0.48 -1.62 1.84
C 1.25 -1.07 1.09
H 4.06 -0.73 -0.72
C -1.13 0.39 -0.44
C -1.87 0.62 -1.60
C -1.76 0.32 0.79
SMILES: O=C1[C@H](Oc2ccccc2)CC[C@H]1Cl

30
C12H15NOS
H 0.43 -0.30 -1.01
H -1.07 -0.15 2.98
C 2.32 -1.10 -0.91
H 2.65 -2.70 -2.35
H -3.16 -0.59 4.22
C -4.45 0.07 2.64
H 1.34 -1.80 -4.18
H -3.35 1.25 -0.35
H 2.29 -1.86 -0.12
S 4.03 -0.49 -0.78
H -5.45 0.78 0.88
H 2.29 0.75 1.01
O -0.99 0.86 0.48
C 0.21 1.01 1.14
H 4.99 1.25 -2.04
H 3.88 0.30 -3.05
H 0.20 1.56 2.06
H 0.90 -0.32 -3.18
C -3.33 0.85 0.65
C 1.33 0.57 0.55
C -2.10 0.59 1.24
N 1.35 -0.04 -0.70
C -4.50 0.58 1.35
C 1.42 -1.27 -3.25
C 2.12 -1.76 -2.24
H 3.23 1.48 -1.89
C -2.03 0.07 2.53
C -3.21 -0.19 3.22
H -5.36 -0.14 3.18
C 4.02 0.76 -2.08
SMILES: C=C[C@H](N/C=C\Oc1ccccc1)SC

30
C13H12N2O3
N -3.33 -1.26 -0.28
H -1.03 -0.52 -2.32
O -4.18 0.71 0.55
H 0.91 -1.11 2.79
H -1.14 1.70 0.54
C -1.68 1.95 -0.37
C -0.76 2.60 -1.30
O -2.02 -2.85 -1.31
H 3.21 0.15 -0.59
H -2.78 0.98 -1.93
H -4.01 -1.89 0.10
O 3.23 -0.48 2.06
H 1.20 0.10 -1.98
C -0.11 -0.53 -0.41
C 2.19 -0.47 1.20
C 0.95 -0.84 1.75
C 4.50 -0.12 1.54
C -2.28 0.70 -1.00
C -0.18 -0.87 0.95
C 1.12 -0.17 -0.93
C -1.34 -0.49 -1.28
H -1.12 -1.16 1.39
C -3.38 0.11 -0.13
H 5.19 -0.18 2.37
H 4.49 0.90 1.14
C -2.22 -1.71 -1.00
H -2.48 2.64 -0.11
H 4.81 -0.81 0.75
C 2.27 -0.14 -0.15
N -0.04 3.08 -2.06
SMILES: COc1ccc([C@H]2C(=O)NC(=O)[C@H]2CC#N)cc1

23
C9H14
H -1.20 2.86 1.12
C -0.82 3.27 0.18
H 1.83 3.52 0.89
H -1.84 -1.54 -1.01
H -0.53 4.30 0.35
H 0.99 -2.90 1.65
H 1.19 2.07 1.66
C -0.35 -0.08 -0.78
C 0.37 2.45 -0.30
C -0.74 -1.46 -1.02
C 1.51 2.49 0.71
H -0.27 -4.20 -1.31
H 0.73 2.89 -1.24
C -0.60 -3.89 -0.32
H 0.89 -1.11 1.15
H -1.63 3.24 -0.54
H 2.37 1.92 0.36
C -0.02 1.07 -0.58
C 0.61 -2.14 0.97
H -0.17 -4.57 0.41
H -1.68 -3.99 -0.29
H -0.44 -1.75 -2.03
C -0.18 -2.47 -0.04
SMILES: C=C(C)CC#CC(C)C